## Computed reaction thermochemistry (gas phase, 298.15 K, from a machine-learned potential, ±0.03 eV)

reaction: type, reaction enthalpy (eV)
O=C(C=CCS)CCl + NO (hydroxylamine) -> ON=C(C=CCS)CCl + O (water): oxime formation, -0.575
O=C(C=CCS)CCl + C#N (hydrogen cyanide) -> N#CC(O)(C=CCS)CCl: addition of hydrogen cyanide to the carbonyl group, -0.395
O=C(C=CCS)CCl + C=CC=C (1,3-butadiene) -> O=C(CCl)C1CC=CCC1CS: Diels-Alder reaction with 1,3-butadiene, -1.667
O=C(C=CCS)CCl + Br (hydrogen bromide) -> O=C(CCl)C(Br)CCS: addition of hydrogen bromide to the C=C bond, -0.627
O=C(C=CCS)CCl + Cl (hydrogen chloride) -> O=C(CCl)C(Cl)CCS: addition of hydrogen chloride to the C=C bond, -0.511
O=C(C=CCS)CCl + ClCl (chlorine) -> O=C(C=CCS)C(Cl)Cl + Cl (hydrogen chloride): chlorination of a saturated carbon, -1.127
O=C(C=CCS)CCl + CN (methylamine) -> CN=C(C=CCS)CCl + O (water): imine formation with methylamine, -0.110
O=C(C=CCS)CCl + O (water) -> O=C(CCl)C(O)CCS: addition of water to the C=C bond, -0.417
O=C(C=CCS)CO + ClCl (chlorine) -> O=C(C=CC(S)Cl)CO + Cl (hydrogen chloride): chlorination of a saturated carbon, -1.152
O=C(C=CCS)CO + O (water) -> OCC(O)(O)C=CCS: hydration of the carbonyl group, -0.162
O=C(C=CCS)CO + O (water) -> O=C(CO)CC(O)CS: addition of water to the C=C bond, -0.497
O=C(C=CCS)CO + NO (hydroxylamine) -> OCC(C=CCS)=NO + O (water): oxime formation, -0.422
O=C(C=CCS)CO + Cl (hydrogen chloride) -> O=C(CO)C(Cl)CCS: addition of hydrogen chloride to the C=C bond, -0.476
O=C(C=CCS)CO + BrBr (bromine) -> O=C(CO)C(Br)C(Br)CS: addition of bromine to the C=C bond, -1.069
O=C(C=CCS)CO + CO (methanol) -> COC(O)(C=CCS)CO: addition of methanol to the carbonyl group, -0.208
O=C(C=CCS)CO + [H][H] (hydrogen) -> OCC(O)C=CCS: hydrogenation of the C=O bond, -0.503